## Heats of reaction, calculated (isolated molecules, 298.15 K, machine-learned potential, ±0.6 kcal/mol)

reaction	type	ΔH (kcal/mol)
Cn1ccc(C(N)=O)n1 + ClCl → Cn1cc(Cl)c(C(N)=O)n1 + Cl	chlorination of the aromatic ring	-23.2